Electron affinities of radicals, computed (isolated molecules, 298.15 K, ±2 kJ/mol)

radical: anion; electron affinity (kJ/mol)
[C]#CCOC(=O)C(O)NC(C)=O: [C-]#CCOC(=O)C(O)NC(C)=O; 371
C#CCOC(=O)[C](O)NC(C)=O: C#CCOC(=O)[C-](O)NC(C)=O; 153
C#CCOC(=O)C([O])NC(C)=O: C#CCOC(=O)C([O-])NC(C)=O; 296
C#CCOC(=O)C(O)[N]C(C)=O: C#CCOC(=O)C(O)[N-]C(C)=O; 322
C#CCOC(=O)C(O)NC([CH2])=O: C#CCOC(=O)C(O)NC([CH2-])=O; 205
[C]#CCOC(=O)C(O)OC: [C-]#CCOC(=O)C(O)OC; 344
C#CCOC(=O)[C](O)OC: C#CCOC(=O)[C-](O)OC; 109
C#CCOC(=O)C([O])OC: C#CCOC(=O)C([O-])OC; 287
[C]#CCOC(=O)C(O)OC(C)=O: [C-]#CCOC(=O)C(O)OC(C)=O; 347
C#CCOC(=O)[C](O)OC(C)=O: C#CCOC(=O)[C-](O)OC(C)=O; 147
C#CCOC(=O)C(O)OC([CH2])=O: C#CCOC(=O)C(O)OC([CH2-])=O; 232
C=C[C](O)C(=O)OCBr: C=C[C-](O)C(=O)OCBr; 172
C=CC([O])C(=O)OCBr: C=CC([O-])C(=O)OCBr; 288
C=C[C](O)C(=O)OCC: C=C[C-](O)C(=O)OCC; 135
C=CC([O])C(=O)OCC: C=CC([O-])C(=O)OCC; 241
C=C[C](O)C(=O)OCC(F)(F)F: C=C[C-](O)C(=O)OCC(F)(F)F; 174
C=CC([O])C(=O)OCC(F)(F)F: C=CC([O-])C(=O)OCC(F)(F)F; 271
C=C[C](O)C(=O)OCC(N)=O: C=C[C-](O)C(=O)OCC(N)=O; 196
C=CC([O])C(=O)OCC(N)=O: C=CC([O-])C(=O)OCC(N)=O; 334
C=CC(O)C(=O)O[CH]C(N)=O: C=CC(O)C(=O)O[CH-]C(N)=O; 188
C=CC(O)C(=O)OCC([NH])=O: C=CC(O)C(=O)OCC([NH-])=O; 334
C=C[C](O)C(=O)OCCN: C=C[C-](O)C(=O)OCCN; 141
C=CC([O])C(=O)OCCN: C=CC([O-])C(=O)OCCN; 280
C=CC(O)C(=O)OCC[NH]: C=CC(O)C(=O)OCC[NH-]; 117
C=C[C](O)C(=O)OCCO: C=C[C-](O)C(=O)OCCO; 177
C=CC([O])C(=O)OCCO: C=CC([O-])C(=O)OCCO; 309
C=CC(O)C(=O)OCC[O]: C=CC(O)C(=O)OCC[O-]; 228
C=C[C](O)C(=O)OCF: C=C[C-](O)C(=O)OCF; 169
C=CC([O])C(=O)OCF: C=CC([O-])C(=O)OCF; 274
C=C[C](O)C(=O)OCN: C=C[C-](O)C(=O)OCN; 139
C=CC([O])C(=O)OCN: C=CC([O-])C(=O)OCN; 250
C=C[C](O)C(=O)OCOC(C)=O: C=C[C-](O)C(=O)OCOC(C)=O; 171
C=CC([O])C(=O)OCOC(C)=O: C=CC([O-])C(=O)OCOC(C)=O; 260
[CH2]C(=O)OCOC(=O)C(O)C=C: C=CC(O)C(=O)OCOC([CH2-])=O; 226